Bonds broken and formed (computed, gas phase, 298.15 K, bond dissociation enthalpies in kJ/mol, ±2 kJ/mol):

Cc1ccc(C(=O)O)nc1 + O → O=C(O)c1ccc(O)cn1 + C; broken C-C in Cc1ccc(C(=O)O)nc1 440.8, O-H in O 496.4; formed C-O in O=C(O)c1ccc(O)cn1 470.7, C-H in C 438.0; ΔH 937.2 - 908.7 = 28.5 kJ/mol